# Geometry, computed (isolated molecules, Å, at the energy minimum)

47
C14H25FN2O4Si
H -0.5543 0.8349 -4.2858
C -2.8397 -0.2640 -0.2456
C -0.4274 0.3573 -3.3132
H -3.4461 -1.1574 -0.1257
N 1.5091 -2.6902 -3.5655
C -3.2676 0.7440 2.6371
Si 2.9716 0.1094 1.0565
H 4.7475 -0.5419 -0.5335
H -0.4936 -1.1601 1.4237
C 0.4011 -2.9646 -4.1522
O -0.4761 -1.9342 -4.1661
H -2.2263 1.2473 -2.5527
C -0.8179 0.4956 -0.1834
H -2.4577 -0.3681 -3.1951
H -4.4442 1.7540 4.1141
C 2.6863 -1.5981 1.7538
H -3.9239 2.7821 2.7718
H 0.2687 0.9606 -2.7320
O 0.4896 0.0459 0.0117
C 1.2781 0.9211 0.8363
F -3.6705 0.8034 -0.5324
H 2.0948 -2.1976 1.0606
H 0.7770 1.0838 1.7984
O -1.4560 -1.1116 1.5029
H 3.1715 -0.4800 -1.3323
H -2.7676 2.3057 4.0205
H -0.8578 1.5744 -0.3635
N 1.3870 -1.3583 -3.1361
H -2.9747 -0.0816 3.2865
H 3.4476 1.2244 3.2249
H -4.1147 0.4200 2.0266
C -1.7817 0.2540 -2.6060
C -3.6222 1.9736 3.4343
H 1.3599 1.9017 0.3512
C -1.8442 0.0843 0.8922
C 3.8119 0.0158 -0.6004
C -1.6336 -0.3100 -1.2103
C 0.2183 -0.9630 -3.5103
H 4.0697 2.1776 1.8770
H 4.0469 1.0131 -0.9766
C 3.9437 1.1621 2.2554
H 4.9389 0.7456 2.4180
H 2.1605 -1.5580 2.7096
O -2.1745 1.0824 1.7819
H 3.6316 -2.1175 1.9173
H 0.1062 -3.8877 -4.6156
H -1.2453 -1.3302 -1.2283
SMILES: CCO[C@@]1(O)[C@@H](F)[C@@H](CCc2nnco2)[C@@H]1OC[Si](C)(C)C